Conformers, calculated (isolated molecules, atoms numbered as in the SMILES, hydrogens last, ±0.1 kcal/mol)

O=C(/C=C(\O)C1CCC1)CC(F)(F)F

conformer	shape	energy above the lowest (kcal/mol)
1	O1-C2-C3-C4 -1°; C3-C4-O5-H16 0°; C3-C4-C6-C7 -129°; O1-C2-C10-C11 108°; C2-C10-C11-F12 -55°; hydrogen bond O5-H···O1 1.65 Å	0.00
2	O1-C2-C3-C4 2°; C3-C4-O5-H16 0°; C3-C4-C6-C7 12°; O1-C2-C10-C11 -108°; C2-C10-C11-F12 53°; hydrogen bond O5-H···O1 1.66 Å	0.62
3	O1-C2-C3-C4 -1°; C3-C4-O5-H16 0°; C3-C4-C6-C7 -15°; O1-C2-C10-C11 105°; C2-C10-C11-F12 -175°; hydrogen bond O5-H···O1 1.66 Å	0.64
4	O1-C2-C3-C4 0°; C3-C4-O5-H16 0°; C3-C4-C6-C7 -131°; O1-C2-C10-C11 -109°; C2-C10-C11-F12 -67°; hydrogen bond O5-H···O1 1.64 Å	0.94
5	O1-C2-C3-C4 0°; C3-C4-O5-H16 0°; C3-C4-C6-C7 129°; O1-C2-C10-C11 -25°; C2-C10-C11-F12 -173°; hydrogen bond O5-H···O1 1.65 Å	1.02

O=C(/C=C(/O)C1CCC1)CC1CC1

conformer	shape	energy above the lowest (kcal/mol)
1	O1-C2-C3-C4 -5°; C3-C4-O5-H15 -1°; C3-C4-C6-C7 -131°; O1-C2-C10-C11 4°; C2-C10-C11-C12 87°	0.00
2	O1-C2-C3-C4 8°; C3-C4-O5-H15 2°; C3-C4-C6-C7 158°; O1-C2-C10-C11 8°; C2-C10-C11-C12 88°	0.13
3	O1-C2-C3-C4 4°; C3-C4-O5-H15 1°; C3-C4-C6-C7 -123°; O1-C2-C10-C11 109°; C2-C10-C11-C12 165°	0.34
4	O1-C2-C3-C4 6°; C3-C4-O5-H15 -176°; C3-C4-C6-C7 171°; O1-C2-C10-C11 -7°; C2-C10-C11-C12 -159°	0.67
5	O1-C2-C3-C4 -7°; C3-C4-O5-H15 -2°; C3-C4-C6-C7 -171°; O1-C2-C10-C11 7°; C2-C10-C11-C12 88°	1.52

O=C(/C=C(/O)C1CCC1)CC1CCC1

conformer	shape	energy above the lowest (kcal/mol)
1	O1-C2-C3-C4 4°; C3-C4-O5-H16 1°; C3-C4-C6-C7 128°; O1-C2-C10-C11 7°; C2-C10-C11-C12 71°	0.00
2	O1-C2-C3-C4 7°; C3-C4-O5-H16 2°; C3-C4-C6-C7 -94°; O1-C2-C10-C11 -3°; C2-C10-C11-C12 -175°	0.15
3	O1-C2-C3-C4 7°; C3-C4-O5-H16 2°; C3-C4-C6-C7 158°; O1-C2-C10-C11 102°; C2-C10-C11-C12 -168°	0.57
4	O1-C2-C3-C4 3°; C3-C4-O5-H16 -177°; C3-C4-C6-C7 173°; O1-C2-C10-C11 101°; C2-C10-C11-C12 -71°	1.57
5	O1-C2-C3-C4 -2°; C3-C4-O5-H16 0°; C3-C4-C6-C7 179°; O1-C2-C10-C11 -4°; C2-C10-C11-C12 -69°	1.60

O=C(/C=C(\O)C1CCC1)Cc1ccccc1

conformer	shape	energy above the lowest (kcal/mol)
1	O1-C2-C3-C4 -1°; C3-C4-O5-H18 0°; C3-C4-C6-C7 126°; O1-C2-C10-C11 -114°; C2-C10-C11-C12 -114°; hydrogen bond O5-H···O1 1.65 Å	0.00
2	O1-C2-C3-C4 1°; C3-C4-O5-H18 0°; C3-C4-C6-C7 -128°; O1-C2-C10-C11 127°; C2-C10-C11-C12 -65°; hydrogen bond O5-H···O1 1.65 Å	0.04
3	O1-C2-C3-C4 0°; C3-C4-O5-H18 0°; C3-C4-C6-C7 -115°; O1-C2-C10-C11 119°; C2-C10-C11-C12 -63°; hydrogen bond O5-H···O1 1.66 Å	0.62
4	O1-C2-C3-C4 -1°; C3-C4-O5-H18 0°; C3-C4-C6-C7 -132°; O1-C2-C10-C11 -126°; C2-C10-C11-C12 -111°; hydrogen bond O5-H···O1 1.64 Å	0.99
5	O1-C2-C3-C4 -1°; C3-C4-O5-H18 0°; C3-C4-C6-C7 52°; O1-C2-C10-C11 -129°; C2-C10-C11-C12 64°; hydrogen bond O5-H···O1 1.64 Å	1.55

O=C(/C=C(/O)C1CCC1)Cc1ccncc1

conformer	shape	energy above the lowest (kcal/mol)
1	O1-C2-C3-C4 7°; C3-C4-O5-H18 2°; C3-C4-C6-C7 -119°; O1-C2-C10-C11 112°; C2-C10-C11-C12 -63°	0.00
2	O1-C2-C3-C4 5°; C3-C4-O5-H18 0°; C3-C4-C6-C7 -120°; O1-C2-C10-C11 -104°; C2-C10-C11-C12 -119°	0.09
3	O1-C2-C3-C4 4°; C3-C4-O5-H18 -177°; C3-C4-C6-C7 -79°; O1-C2-C10-C11 -104°; C2-C10-C11-C12 67°	0.64
4	O1-C2-C3-C4 -9°; C3-C4-O5-H18 -3°; C3-C4-C6-C7 -153°; O1-C2-C10-C11 2°; C2-C10-C11-C12 -77°	0.98
5	O1-C2-C3-C4 6°; C3-C4-O5-H18 1°; C3-C4-C6-C7 -93°; O1-C2-C10-C11 -116°; C2-C10-C11-C12 54°	1.59

O=C(/C=C(/O)[C@H]1CO1)CC(F)(F)F

conformer	shape	energy above the lowest (kcal/mol)
1	O1-C2-C3-C4 -10°; C3-C4-O5-H15 173°; C3-C4-C6-C7 120°; O1-C2-C9-C10 108°; C2-C9-C10-F11 -173°; hydrogen bond O5-H···O8 1.92 Å	0.00
2	O1-C2-C3-C4 -5°; C3-C4-O5-H15 175°; C3-C4-C6-C7 119°; O1-C2-C9-C10 -103°; C2-C9-C10-F11 55°; hydrogen bond O5-H···O8 1.92 Å	0.07
3	O1-C2-C3-C4 -8°; C3-C4-O5-H15 174°; C3-C4-C6-C7 120°; O1-C2-C9-C10 -5°; C2-C9-C10-F11 63°; hydrogen bond O5-H···O8 1.92 Å	0.52
4	O1-C2-C3-C4 178°; C3-C4-O5-H15 174°; C3-C4-C6-C7 118°; O1-C2-C9-C10 -82°; C2-C9-C10-F11 -60°; hydrogen bond O5-H···O8 1.92 Å	5.86